Enthalpies of isomers, calculated (gas phase, 298.15 K)

C14H25BrN2O3 (±4 kJ/mol)

isomer	relative enthalpy (kJ/mol)
CCC[C@@H](C)N(O)[C@@]1(Br)C[C@H]2COC[C@@H]2C[C@@H]1/C=N/O	20
CN[C@@H]1CCC[C@@H](C[C@@H]2C[C@H](C[N+](=O)[O-])CO2)C[C@H]1Br	0

C7H11N (±1.5 kJ/mol)

isomer	relative enthalpy (kJ/mol)
C#C/C=C\CN(C)C	213
C#CC/C=C/CCN	178
CCC/C=C/CC#N	14
CC(C)C/C=C\C#N	0

C4H9NO2S2 (±1.7 kJ/mol)

isomer	relative enthalpy (kJ/mol)
CS(=O)(=O)C/N=C/CS	156
COCSSCC(N)=O	55
NC(=O)CSSCCO	20
NCSSCCC(=O)O	0

C14H13F3O (±3 kJ/mol)

isomer	relative enthalpy (kJ/mol)
CC(=O)/C=C(/c1ccc(C(F)(F)F)cc1)C1CC1	109
C=C(C)/C=C/C(=O)Cc1ccc(C(F)(F)F)cc1	65
Cc1ccc([C@H]2C=C[C@@H](OC(F)(F)F)C=C2)cc1	60
CC(C)c1c(/C=C/C(F)(F)F)oc2ccccc12	20
CC(C)c1ccc(-c2ccc(C(F)(F)F)cc2)o1	0

C18H30N3O2P (±1.4 kJ/mol)

isomer	relative enthalpy (kJ/mol)
CP(C)c1ccc(O[C@@]23CCCC[C@H]2C[C@H](NO)CN3CN)cc1	19
CP(C)c1ccc(O[C@@]23CCCC[C@@H]2C[C@@H](NO)CN3CN)cc1	15
CP(C)c1ccc(O[C@@]23CCCC[C@@H]2C[C@H](NO)CN3CN)cc1	10
CP(C)c1ccc(O[C@@]23CCCC[C@H]2C[C@@H](NO)CN3CN)cc1	0

C8H11ClS (±1.9 kJ/mol)

isomer	relative enthalpy (kJ/mol)
C=CC/C=C\S[C@@H](Cl)C=C	191
CS[C@H]1C=C[C@H](CCl)C=C1	78
CC(C)(C)c1cscc1Cl	3
CCC[C@@H](Cl)c1cccs1	2
CC(C)c1ccc(CCl)s1	0

C10H9N3O3 (±3 kJ/mol)

isomer	relative enthalpy (kJ/mol)
N#CC[C@@H](Cc1ccc([N+](=O)[O-])cc1)N=O	216
N#CC/C(Cc1ccc([N+](=O)[O-])cc1)=N\O	145
N#C[C@@](N)(C=O)Cc1ccc([N+](=O)[O-])cc1	48
N#C[C@@](N)(CC=O)c1ccc([N+](=O)[O-])cc1	44
NC(=O)/C=C/C=N/c1ccc([N+](=O)[O-])cc1	16
N#Cc1ccc(CN(C=O)C[N+](=O)[O-])cc1	0

C7H15NOSi (±0.8 kJ/mol)

isomer	relative enthalpy (kJ/mol)
CO/C=C\C=N/[Si](C)(C)C	21
CO/C=C\C=N\[Si](C)(C)C	7
CO/C=C/C=N\[Si](C)(C)C	7
CO/C=C/C=N/[Si](C)(C)C	0